One bond to hydrogen stretched or pressed: calculated positions (Å) and forces (meV/Å, ±9); atoms in the order of the SMILES, hydrogens last

molecule,bond,relaxed length (Å),length (Å),"force on H, away from its neighbour (meV/Å)",energy above the relaxed shape (meV)
CC(C)C(=O)C(=O)C(F)(F)F,C1–H14,1.090,1.416,-4481,990

CC(C)C(=O)C(=O)C(F)(F)F

atom x y z Fx Fy Fz
C1 1.774 0.474 0.413 1318 -3214 -723
C2 0.605 0.732 -0.546 202 -335 -86
C3 1.047 0.674 -1.999 -7 20 1
C4 -0.464 -0.292 -0.274 -44 -60 3
O5 -0.717 -1.242 -0.975 8 41 10
C6 -1.282 -0.091 1.014 24 -10 -19
O7 -1.245 0.922 1.656 2 15 11
C8 -2.196 -1.262 1.444 -13 -38 29
F9 -3.166 -1.454 0.555 8 9 -3
F10 -1.486 -2.382 1.558 -6 11 -5
F11 -2.752 -1.002 2.617 6 8 -13
H12 1.464 0.525 1.455 92 -274 -4
H13 2.546 1.225 0.254 149 -258 -73
H14 2.338 -0.801 0.165 -1778 4034 801
H15 0.182 1.710 -0.308 55 30 58
H16 1.451 -0.308 -2.236 -9 7 25
H17 1.819 1.419 -2.179 3 6 -5
H18 0.215 0.865 -2.674 -11 9 -6